Reaction energies (calculated, gas phase, 298.15 K, from a machine-learned potential, ±3 kJ/mol)

{"reaction": "C1CC(C2CC2)CN1 + [H][H] = CC(C)C1CCNC1", "delta_h_kj_per_mol": -157.3, "delta_g_kj_per_mol": -122.8}
{"reaction": "C1CC(C2CC2)CN1 + ClCl = ClC1CC1C1CCNC1 + Cl", "delta_h_kj_per_mol": -119.2, "delta_g_kj_per_mol": -116.5}
{"reaction": "C1CC1C1CCN(C2CC2)C1 + [H][H] = CCCC1CCN(C2CC2)C1", "delta_h_kj_per_mol": -149.6, "delta_g_kj_per_mol": -116.4}
{"reaction": "C1CC1C1CCN(C2CC2)C1 + ClCl = ClC1(C2CC2)CCN(C2CC2)C1 + Cl", "delta_h_kj_per_mol": -133.3, "delta_g_kj_per_mol": -128.2}
{"reaction": "C1CCN(C2CC2)C1 + ClCl = ClC1CC1N1CCCC1 + Cl", "delta_h_kj_per_mol": -118.8, "delta_g_kj_per_mol": -117.5}
{"reaction": "C1CCN(C2CC2)C1 + ClCl = ClC1CCN(C2CC2)C1 + Cl", "delta_h_kj_per_mol": -127.7, "delta_g_kj_per_mol": -125.1}
{"reaction": "C=CC1CCN(Br)C1 + Br = CC(Br)C1CCN(Br)C1", "delta_h_kj_per_mol": -82.3, "delta_g_kj_per_mol": -33.8}
{"reaction": "C=CC1CCN(Br)C1 + ClCl = C=CC1CC(Cl)N(Br)C1 + Cl", "delta_h_kj_per_mol": -138.6, "delta_g_kj_per_mol": -134.6}
{"reaction": "C=CC1CCN(C(C)=O)C1 + C = C=C + CC(=O)N1CCC(C)C1", "delta_h_kj_per_mol": 20.6, "delta_g_kj_per_mol": 17.4}
{"reaction": "C=CC1CCN(C(C)=O)C1 + ClCl = C=CC1CC(Cl)N(C(C)=O)C1 + Cl", "delta_h_kj_per_mol": -140.7, "delta_g_kj_per_mol": -137.5}
{"reaction": "C=CC1CCN(C(F)(F)F)C1 + ClCl = C=CC1CN(C(F)(F)F)CC1Cl + Cl", "delta_h_kj_per_mol": -122.7, "delta_g_kj_per_mol": -120.8}
{"reaction": "C=CC1CCN(C(F)(F)F)C1 + Cl = FC(F)(F)N1CCC(CCCl)C1", "delta_h_kj_per_mol": -61.1, "delta_g_kj_per_mol": -15.2}
{"reaction": "C=CC1CCN(C(N)=O)C1 + C=CC=C = NC(=O)N1CCC(C2CC=CCC2)C1", "delta_h_kj_per_mol": -166.0, "delta_g_kj_per_mol": -103.1}
{"reaction": "C=CC1CCN(C(N)=O)C1 + Br = CC(Br)C1CCN(C(N)=O)C1", "delta_h_kj_per_mol": -82.0, "delta_g_kj_per_mol": -35.7}
{"reaction": "C=CC1CCN(C)C1 + Cl = CN1CCC(CCCl)C1", "delta_h_kj_per_mol": -62.8, "delta_g_kj_per_mol": -16.9}
{"reaction": "C=CC1CCN(C)C1 + BrBr = CN1CCC(C(Br)CBr)C1", "delta_h_kj_per_mol": -125.8, "delta_g_kj_per_mol": -75.8}